Computed bond dissociation enthalpy by substituent (gas phase, 298.15 K, ±0.6 kcal/mol)

substituent	molecule	product	bond dissociation enthalpy (kcal/mol)
vinyl	C=CCC(=O)NCCc1ccccc1	[CH2]C=C + O=[C]NCCc1ccccc1	73.7
azido	[N-]=[N+]=NCC(=O)NCCc1ccccc1	[CH2]N=[N+]=[N-] + O=[C]NCCc1ccccc1	79.1
methylthio	CSCC(=O)NCCc1ccccc1	[CH2]SC + O=[C]NCCc1ccccc1	82.5
amino	NCC(=O)NCCc1ccccc1	[CH2]N + O=[C]NCCc1ccccc1	82.9
mercapto	O=C(CS)NCCc1ccccc1	O=[C]NCCc1ccccc1 + [CH2]S	83.0
tert-butyl	CC(C)(C)CC(=O)NCCc1ccccc1	[CH2]C(C)(C)C + O=[C]NCCc1ccccc1	88.5
H	CC(=O)NCCc1ccccc1	[CH3] + O=[C]NCCc1ccccc1	88.5
trifluoromethyl	O=C(CC(F)(F)F)NCCc1ccccc1	O=[C]NCCc1ccccc1 + [CH2]C(F)(F)F	89.0
hydroxymethyl	O=C(CCO)NCCc1ccccc1	O=[C]NCCc1ccccc1 + [CH2]CO	91.4
2-hydroxyethyl	O=C(CCCO)NCCc1ccccc1	O=[C]NCCc1ccccc1 + [CH2]CCO	91.9
methylsulfonyl	CS(=O)(=O)CC(=O)NCCc1ccccc1	[CH2]S(C)(=O)=O + O=[C]NCCc1ccccc1	92.4
sulfooxy	O=C(COS(=O)(=O)O)NCCc1ccccc1	O=[C]NCCc1ccccc1 + [CH2]OS(=O)(=O)O	92.8